Bonds broken and formed, computed (gas phase, 298.15 K, bond dissociation enthalpies in kJ/mol, from a machine-learned potential, ±2 kJ/mol)

FC(Cl)CS + OO -> OC(S)C(F)Cl + O
Broken: C-H in FC(Cl)CS 393.9, O-O in OO 209.5
Formed: C-O in OC(S)C(F)Cl 368.4, H-O in O 496.4
ΔH = 603.4 - 864.8 = -261.4 kJ/mol

FC(Cl)Cc1ccccc1 + OO -> Oc1cccc(CC(F)Cl)c1 + O
Broken: C-H in FC(Cl)Cc1ccccc1 471.9, O-O in OO 209.5
Formed: C-O in Oc1cccc(CC(F)Cl)c1 467.5, H-O in O 496.4
ΔH = 681.4 - 963.9 = -282.5 kJ/mol